## Bond lengths and angles of CC(=O)O[C@H]1CCC[C@H](C(F)(F)F)O1 (computed, isolated molecules, atoms numbered as in the SMILES, hydrogens last)

bond	length (Å)
C1-C2	1.497
C2=O3	1.198
C2-O4	1.363
O4-C5	1.408
C5-C6	1.507
C6-C7	1.524
C7-C8	1.525
C8-C9	1.526
C9-C10	1.526
C10-F11	1.341
C10-F12	1.328
C10-F13	1.341
C9-O14	1.410
O14-C5	1.419

angle	value (degrees)
C1-C2-O3	126.1
C1-C2-O4	110.2
O3-C2-O4	123.7
C2-O4-C5	115.8
O4-C5-C6	108.5
O4-C5-O14	104.9
C6-C5-O14	111.6
C5-C6-C7	109.3
C6-C7-C8	109.7
C7-C8-C9	112.6
C8-C9-C10	113.3
C8-C9-O14	113.0
C10-C9-O14	111.3
C9-C10-F11	109.6